# Geometry, computed (gas phase, Å, at the energy minimum)

30
C14H15N
H -2.070 -0.144 0.241
H 1.247 3.219 -0.443
C -0.143 -0.656 2.411
C 0.486 0.157 1.472
C -0.880 1.059 -2.689
H 0.399 2.292 1.445
C 1.655 -2.255 2.286
H -2.786 -0.259 -1.355
H -0.072 -2.479 3.541
C 0.633 2.586 -1.075
H -1.163 1.506 1.417
H 3.246 -1.748 0.936
C 1.715 -0.249 0.950
N 0.718 2.817 -2.386
H -1.476 0.475 -3.379
H -0.267 -1.745 -0.447
C -0.171 1.613 -0.481
H -1.869 -2.456 -0.656
C -0.150 1.450 1.017
C -1.840 -0.294 -0.813
C -1.200 -1.670 -1.003
C 2.296 -1.445 1.354
C -0.041 2.051 -3.172
C 0.434 -1.856 2.816
H 2.209 0.366 0.209
H -1.099 -0.354 2.820
C -0.957 0.814 -1.320
H -0.982 -1.848 -2.056
H 2.103 -3.189 2.595
H 0.026 2.244 -4.235

Structure: CCc1ccncc1Cc1ccccc1